# Geometry (calculated, gas phase, Å, at the energy minimum)

23
C8H12N2O
H 0.1360 -0.7545 -1.9780
H 1.1660 0.8293 1.4154
C 1.9201 1.4104 -0.5791
C -2.4991 -1.5920 2.0025
C -1.6648 -0.4318 1.5248
C 1.3766 1.0341 -1.9739
H 3.0015 1.3300 -0.5062
H -1.0840 -1.4841 -0.1326
N -1.1053 -0.5723 0.2888
H -3.5499 -1.3322 1.8862
C 1.7597 -0.8753 0.3629
H 2.0747 0.3790 -2.4905
H 1.6422 2.4324 -0.3229
H -2.3013 -2.5099 1.4537
O -1.5246 0.5880 2.1772
H -2.3048 -1.7469 3.0593
C 1.1886 0.4728 0.3877
C 0.0379 0.3035 -1.7284
C -0.2267 0.4413 -0.2301
H 1.2477 1.9201 -2.5912
H -0.6758 1.4079 -0.0034
N 2.1695 -1.9551 0.2939
H -0.7841 0.7053 -2.3162

Structure: CC(=O)N[C@@H]1CCC[C@@H]1C#N

42
C17H20ClN3O
H -0.1195 1.0146 -1.5164
C 2.0278 1.5289 2.8090
H -3.8032 -1.3305 2.3057
N -2.1234 -1.5214 -1.5998
N -0.8406 -1.2345 -1.3675
C 1.2494 0.8737 -4.3159
H -0.7778 -0.6452 2.8542
H 0.1185 -2.1368 2.6394
C -2.9082 -1.8185 -0.5820
N 0.0539 0.1067 -4.1942
H -1.7981 -3.5036 2.9972
H 2.3902 2.6936 -1.9066
H -0.7681 0.6557 -4.3971
C -1.1475 -1.5695 0.9670
H -3.8696 -3.0397 1.9086
H 2.0921 -0.5859 2.4793
C 0.5485 1.8227 -1.2295
C 1.1080 -0.8622 0.0002
C -0.8357 -1.6528 2.4364
H 2.4227 1.4605 3.8127
C -3.1974 -2.1904 2.0102
O 1.3633 2.0622 -3.5293
H 1.8464 3.6695 2.8314
C -0.3444 -1.2358 -0.1283
C 1.0137 1.6792 0.1945
H 0.9703 3.7897 0.5288
H 1.6346 -1.6632 0.5228
C 1.3257 0.4307 0.7584
H -0.0646 -0.3486 -3.2977
H -0.0025 2.7564 -1.3440
C 1.2122 2.8276 0.9625
Cl -4.5567 -2.1573 -0.9569
H 2.3340 0.9432 -2.0937
C 1.8365 0.3773 2.0555
H -2.2864 -2.1546 4.0141
C -2.4711 -1.8733 0.7377
C 1.7072 2.7631 2.2594
H 2.0995 0.2252 -4.0876
C -2.0381 -2.4406 2.9952
C 1.7418 1.8615 -2.1872
H 1.3387 1.2293 -5.3392
H 1.5177 -0.8069 -1.0073

Structure: NCOCCc1ccccc1Cc1nnc(Cl)c2c1CCC2

26
C8H13NO4
H 3.7038 0.7846 -2.1320
O -0.9227 0.5510 2.6383
H -1.4739 -2.0641 0.2456
C 0.9479 -0.6394 0.4629
O 2.6640 2.5497 -0.7132
O 0.8609 -1.6207 -1.7073
H 0.1170 2.3714 -1.0709
N 2.7030 0.7308 -2.0674
H 0.1808 0.7845 -1.8571
C -1.6065 0.6003 1.6497
H 0.7337 -0.9830 1.4727
C -0.6041 -2.6112 -0.1206
H 2.0280 -0.5468 0.3467
H 2.2380 -0.1360 -2.2887
H 0.7037 1.3896 1.0878
C -3.1056 0.6086 1.6271
H -0.8880 -3.2601 -0.9427
H -3.4821 0.2798 2.5889
C 2.0866 1.6253 -1.2556
H -3.4468 1.6247 1.4347
C 0.5989 1.3965 -1.0603
O -1.1061 0.6702 0.3973
H -3.4804 -0.0240 0.8267
C 0.4418 -1.6309 -0.5651
H -0.2239 -3.2013 0.7137
C 0.3320 0.7507 0.2888

Structure: CC(=O)C[C@@H](CC(N)=O)OC(C)=O

49
C17H31N
H -4.2486 0.1439 -0.3149
C -2.4616 -1.0214 -0.5505
H 1.3263 2.5632 2.9403
H -1.8747 -0.5621 1.4649
C -1.6695 -0.1899 0.4552
C -4.7979 -1.7197 -1.2352
H -5.8587 -1.6053 -1.0069
N 0.4032 0.6608 1.3648
H 0.2721 -1.9247 1.3252
H -2.4052 0.4529 -2.1085
H 2.3173 1.1213 3.0212
C 0.4572 -1.5426 0.3177
H -2.0466 0.8392 0.4165
H -0.0727 -2.1963 -0.3792
C 2.1028 2.0029 2.4127
H -5.0973 -1.9011 -3.3689
C -3.9572 -0.9108 -0.2538
C 3.3652 2.8399 2.2623
H 0.0589 0.3237 -0.6993
C -4.5139 -1.2975 -2.6720
H 2.7196 -0.7116 1.7931
H -2.7334 -2.4681 -2.9322
H -0.3283 1.2191 1.7849
C 4.4195 2.0567 1.4910
C 1.5424 1.5268 1.0741
H 4.6148 1.1028 -0.4443
H -1.1251 -0.7426 -2.2301
H 2.2035 0.7221 -0.7871
H 3.8913 -0.8979 0.5000
C -0.1535 -0.1408 0.2723
H -4.5615 -2.7819 -1.1205
C 1.9479 -1.6358 -0.0026
H 1.2409 2.4162 0.4953
H -4.1527 -1.2328 0.7716
C 3.8665 1.6507 0.1318
C 2.8522 -0.6330 0.7126
H 2.2800 -2.6516 0.2235
H -2.8247 -1.0822 -4.0042
H 2.0891 -1.5019 -1.0799
H -4.8289 -0.2584 -2.8096
H -2.1845 -2.0753 -0.4370
H 3.1377 3.7635 1.7212
H 4.6994 1.1654 2.0600
C -2.1838 -0.6151 -1.9968
C 2.5962 0.8007 0.2309
H 3.7396 3.1313 3.2445
C -3.0272 -1.4150 -2.9849
H 5.3255 2.6510 1.3638
H 3.6384 2.5608 -0.4325

Structure: C1CCC(C[C@@H]2CCC[C@@H]3CCCC[C@@H]3N2)CC1

49
C17H31N
H 0.9814 0.7100 1.9333
H 0.1933 0.2636 -0.3272
H 0.4776 -2.2932 -4.1174
H 2.2707 0.3238 -1.4410
C 0.0175 0.2149 1.7917
H 2.7279 -1.4355 -4.7680
H -1.8687 -0.7043 -0.5729
H -0.0240 -3.8657 -1.7539
H 2.2369 -2.6550 -0.8548
H -0.5286 -3.2453 0.4535
H 3.9394 -1.9147 -2.6757
H 1.7539 -3.1635 -3.2851
H -1.8730 -1.2691 1.0798
C 3.3700 -0.9831 -2.7532
H -2.8482 4.7171 2.6974
C -1.2772 -1.2549 0.1641
C 2.7609 -0.6548 -1.3959
H -1.9633 3.3557 4.5997
H -2.1076 4.1547 0.3808
C -1.1000 1.2390 1.9774
H 1.7845 -0.1900 -3.9672
H -0.0159 2.3421 3.4606
C -1.0787 2.3310 0.9082
C -2.0826 2.9127 3.6096
N 1.2506 -1.3304 0.3938
H -1.0449 1.0860 4.1278
C -2.0475 3.9936 2.5355
C 0.0544 -0.4969 0.4422
H -2.0826 -3.1784 -0.3172
C 1.7276 -1.6884 -0.9491
H -1.2156 -2.7907 -2.4451
C -0.4458 -2.8595 -1.6714
H -3.1438 2.9044 1.0453
H -1.2052 1.8936 -0.0842
H -3.0627 2.4261 3.5956
C -0.9994 1.8684 3.3666
H 4.0771 -0.2052 -3.0451
C 0.6356 -1.8392 -2.0182
C 1.2654 -2.1861 -3.3679
H -0.0620 -0.5442 2.5792
H 3.5301 -0.5859 -0.6267
H -2.0703 0.7322 1.9131
H 1.1129 -2.1608 0.9504
H 0.1542 -0.8605 -2.1316
H -0.0948 2.8142 0.9184
C 2.2878 -1.1490 -3.8116
C -1.1020 -2.6987 -0.2974
C -2.1623 3.3784 1.1458
H -1.1032 4.5419 2.6080

Structure: C1CCC(C[C@@H]2CCC[C@@H]3CCCC[C@H]3N2)CC1

49
C17H31N
C 0.4020 -0.5825 3.9729
H -2.5717 -1.9138 3.2255
H -1.9754 0.8583 0.9141
C 1.5344 -0.9583 -4.5452
C -2.0518 -0.1406 4.3094
H -0.0554 -2.3875 2.9145
C -0.0719 2.0322 -2.6944
H 1.1033 2.4904 -0.4364
H -0.6651 2.3813 -3.5440
C -1.1901 -0.8100 2.0043
C 1.1680 0.4748 -4.1871
C -2.3550 -0.8652 2.9997
H 2.4442 -2.6780 -3.5959
H -0.6555 0.0210 -3.1446
H -2.8908 -0.2587 4.9970
H -1.7059 1.7571 -1.3015
H -0.9179 -1.7169 5.2276
H 1.0563 0.6562 0.9546
C 0.1025 0.7731 0.4148
C 0.9166 -0.1500 -1.7522
H -0.8916 1.3245 2.2144
H 0.8564 2.6153 -2.7141
H 1.8003 -2.0473 -1.2771
C 2.2075 -1.6391 -3.3617
H 2.0868 1.0422 -4.0000
H -3.2525 -0.4497 2.5359
C 0.0854 -1.3279 2.6791
N -0.0310 -0.2253 -0.6394
H -1.1253 3.4063 -1.4514
H 1.8307 0.3918 -1.4590
H 0.6275 -1.5101 -4.8099
H 0.6673 0.9639 -5.0257
H 1.3029 -0.9967 4.4287
H -0.2254 2.8698 0.6295
H 0.3903 -2.1345 -2.3282
H 0.9343 -1.2727 1.9937
C -1.0384 0.5952 1.4143
H 3.1558 -1.1368 -3.1478
H 2.1862 -0.9770 -5.4200
H -1.9485 0.9323 4.1282
C 0.2755 0.5659 -2.9479
H 0.6169 0.4675 3.7546
C 0.0873 2.1910 -0.1667
H 0.0314 -1.1445 -0.2227
C -0.8042 2.3645 -1.3964
H -0.5471 -0.1227 5.8629
H -1.4410 -1.4848 1.1812
C 1.3116 -1.5745 -2.1332
C -0.7702 -0.6695 4.9455

Structure: C1CCC(C[C@@H]2CCC[C@H]3CCCC[C@@H]3N2)CC1